## Conformers of CC(C)c1cccc2cc(C(F)(F)F)[nH]c12, computed (isolated molecules, atoms numbered as in the SMILES, hydrogens last, machine-learned potential, ±0.4 kJ/mol)

conformer: shape | energy above the lowest (kJ/mol)
1: C1-C2-C4-C5 -116°; C9-C10-C11-F12 -5° | 0.00
2: C1-C2-C4-C5 -62°; C9-C10-C11-F12 -10° | 0.38